**Computed effects of one substituent (gas phase, 298.15 K, ±2 kJ/mol)**

Bond dissociation enthalpy:

substituent,molecule,product,bond dissociation enthalpy (kJ/mol)
trimethylsilyl,C[Si](C)(C)CN(C=O)CC(F)(F)F,C[Si](C)(C)CN([CH]C(F)(F)F)C=O + [H],395
silyl,O=CN(C[SiH3])CC(F)(F)F,O=CN([CH]C(F)(F)F)C[SiH3] + [H],396
H,CN(C=O)CC(F)(F)F,CN([CH]C(F)(F)F)C=O + [H],396
carboxymethyl,O=CN(CCC(=O)O)CC(F)(F)F,O=CN([CH]C(F)(F)F)CCC(=O)O + [H],398
oxiranyl,O=CN(CC1CO1)CC(F)(F)F,O=CN([CH]C(F)(F)F)CC1CO1 + [H],402
hydroxy,O=CN(CO)CC(F)(F)F,O=CN([CH]C(F)(F)F)CO + [H],405
mercapto,O=CN(CS)CC(F)(F)F,O=CN([CH]C(F)(F)F)CS + [H],406

Proton affinity:

substituent,molecule,product,proton affinity (kJ/mol)
hydroxy,OCc1nccc(O)n1,OCc1nccc(O)[nH+]1,902
carboxy,O=C(O)c1ccnc(CO)n1,O=C(O)c1ccnc(CO)[nH+]1,908
mercapto,OCc1nccc(S)n1,OCc1nccc(S)[nH+]1,914
acetyl,CC(=O)c1ccnc(CO)n1,CC(=O)c1ccnc(CO)[nH+]1,919
ethynyl,C#Cc1ccnc(CO)n1,C#Cc1ccnc(CO)[nH+]1,924
methylthio,CSc1ccnc(CO)n1,CSc1ccnc(CO)[nH+]1,929
acetoxy,CC(=O)Oc1ccnc(CO)n1,CC(=O)Oc1ccnc(CO)[nH+]1,930
dimethylamino,CN(C)c1ccnc(CO)n1,CN(C)c1ccnc(CO)[nH+]1,963

substituent,molecule,product,proton affinity (kJ/mol)
chloromethyl,CC(CCCl)OC(=O)CC=O,CC(CCCl)OC(=[OH+])CC=O,869
allyl,C=CCCC(C)OC(=O)CC=O,C=CCCC(C)OC(=[OH+])CC=O,869
H,CC(C)OC(=O)CC=O,CC(C)OC(=[OH+])CC=O,869
ethynyl,C#CCC(C)OC(=O)CC=O,C#CCC(C)OC(=[OH+])CC=O,870
silyl,CC(C[SiH3])OC(=O)CC=O,CC(C[SiH3])OC(=[OH+])CC=O,870
cyclobutyl,CC(CC1CCC1)OC(=O)CC=O,CC(CC1CCC1)OC(=[OH+])CC=O,880
phenoxy,CC(COc1ccccc1)OC(=O)CC=O,CC(COc1ccccc1)OC(=[OH+])CC=O,888